Reaction energies (computed, isolated molecules, 298.15 K, ±0.6 kcal/mol):

reaction: type; heat of reaction (kcal/mol); ΔG (kcal/mol)
- C#Cc1nc(SC)cs1 + C → C#C + CSc1csc(C)n1: exchange of groups with methane; 3.8; 3.0
- C#Cc1nc(SC)cs1 + OO → C#Cc1nc(S(C)=O)cs1 + O: oxidation of the sulfur atom with hydrogen peroxide; -50.2; -48.6
- C=C(C)CC(N)OC(C)=O + Br → CC(=O)OC(N)CC(C)CBr: addition of hydrogen bromide to the C=C bond; -14.5; -3.2
- C=C(C)CC(N)OC(C)=O + [H][H] → CC(=O)OC(N)CC(C)C: hydrogenation of the C=C bond; -27.7; -19.1
- FC(F)(F)Oc1cnc[nH]1 + O[N+](=O)[O-] → O=[N+]([O-])c1ncc(OC(F)(F)F)[nH]1 + O: nitration of the aromatic ring with nitric acid; -24.5; -22.9
- FC(F)(F)Oc1cnc[nH]1 + ClCl → FC(F)(F)Oc1cnc(Cl)[nH]1 + Cl: chlorination of the aromatic ring; -25.7; -25.1
- CC(=O)NCC(C#N)C(=O)NCC=O + O → CC(=O)NCC(C#N)C(=O)O + NCC=O: hydrolysis of the C(=O)-N bond; 9.0; 5.6
- CC(=O)NCC(=O)OCBr + C → CC + O=CNCC(=O)OCBr: exchange of groups with methane; 9.1; 8.8
- CC(=O)NCC(=O)OCBr + ClCl → O=C(CCl)NCC(=O)OCBr + Cl: chlorination of a saturated carbon; -26.0; -24.5
- FC(F)c1ccc([SiH3])s1 + ClCl → FC(F)(Cl)c1ccc([SiH3])s1 + Cl: chlorination of a saturated carbon; -28.6; -27.6
- FC(F)c1ccc([SiH3])s1 + O[N+](=O)[O-] → O=[N+]([O-])c1cc([SiH3])sc1C(F)F + O: nitration of the aromatic ring with nitric acid; -26.2; -24.5